Calculated conformers (gas phase, atoms numbered as in the SMILES, hydrogens last, machine-learned potential, ±0.004 eV)

O=C(Nc1nnon1)[C@H]1N[C@H]2CCCC[C@H]2CC[C@@H]1[N+](=O)[O-]

| conformer | shape | ΔE (eV) |
| --- | --- | --- |
| 1 | O1-C2-N3-C4 -1°; C2-N3-C4-N5 178°; O1-C2-C9-N10 -160°; C18-C19-N20-O21 -99°; N10 on C11 axial; C17 on C16 equatorial; hydrogen bond N3-H···N10 2.13 Å | 0.000 |
| 2 | O1-C2-N3-C4 176°; C2-N3-C4-N5 -178°; O1-C2-C9-N10 -99°; C18-C19-N20-O21 -167°; N10 on C11 axial; C17 on C16 equatorial | 0.051 |
| 3 | O1-C2-N3-C4 2°; C2-N3-C4-N5 -46°; O1-C2-C9-N10 8°; C18-C19-N20-O21 13°; N10 on C11 axial; C17 on C16 equatorial; hydrogen bond N3-H···O22 1.89 Å; hydrogen bond N10-H···O1 2.07 Å | 0.059 |

O=C(Nc1nnon1)[C@H]1N[C@H]2CCCC[C@@H]2CC[C@H]1[N+](=O)[O-]

| conformer | shape | ΔE (eV) |
| --- | --- | --- |
| 1 | O1-C2-N3-C4 3°; C2-N3-C4-N5 -10°; O1-C2-C9-N10 -166°; C18-C19-N20-O21 95°; N10 on C11 equatorial; C17 on C16 equatorial; hydrogen bond N3-H···N10 2.07 Å | 0.000 |
| 2 | O1-C2-N3-C4 -163°; C2-N3-C4-N5 -145°; O1-C2-C9-N10 -140°; C18-C19-N20-O21 -85°; N10 on C11 equatorial; C17 on C16 equatorial | 0.113 |
| 3 | O1-C2-N3-C4 3°; C2-N3-C4-N5 178°; O1-C2-C9-N10 -163°; C18-C19-N20-O21 -66°; hydrogen bond N3-H···N10 2.12 Å; hydrogen bond N10-H···O22 2.28 Å | 0.205 |
| 4 | O1-C2-N3-C4 177°; C2-N3-C4-N5 -176°; O1-C2-C9-N10 -29°; C18-C19-N20-O21 -132°; N10 on C11 equatorial; C17 on C16 equatorial | 0.242 |
| 5 | O1-C2-N3-C4 179°; C2-N3-C4-N5 3°; O1-C2-C9-N10 -31°; C18-C19-N20-O21 -134°; N10 on C11 equatorial; C17 on C16 equatorial | 0.304 |

O=C(Nc1nnon1)[C@H]1N[C@H]2CCCC[C@@H]2CC[C@@H]1[N+](=O)[O-]

| conformer | shape | ΔE (eV) |
| --- | --- | --- |
| 1 | O1-C2-N3-C4 1°; C2-N3-C4-N5 175°; O1-C2-C9-N10 -158°; C18-C19-N20-O21 82°; N10 on C11 equatorial; C17 on C16 equatorial; hydrogen bond N3-H···N10 2.14 Å | 0.000 |
| 2 | O1-C2-N3-C4 -4°; C2-N3-C4-N5 25°; O1-C2-C9-N10 -161°; C18-C19-N20-O21 -95°; N10 on C11 equatorial; C17 on C16 equatorial; hydrogen bond N3-H···N10 2.12 Å | 0.062 |
| 3 | O1-C2-N3-C4 177°; C2-N3-C4-N5 42°; O1-C2-C9-N10 -123°; C18-C19-N20-O21 70°; N10 on C11 equatorial; C17 on C16 equatorial | 0.069 |
| 4 | O1-C2-N3-C4 180°; C2-N3-C4-N5 -178°; O1-C2-C9-N10 -101°; C18-C19-N20-O21 -110°; N10 on C11 equatorial; C17 on C16 equatorial | 0.116 |
| 5 | O1-C2-N3-C4 -2°; C2-N3-C4-N5 1°; O1-C2-C9-N10 -146°; C18-C19-N20-O21 -88°; N10 on C11 equatorial; C17 on C16 equatorial | 0.178 |

O=C(Nc1nnon1)[C@H]1NC[C@H]2C[C@H](OCC3CCC3)C[C@H]21

| conformer | shape | ΔE (eV) |
| --- | --- | --- |
| 1 | O1-C2-N3-C4 4°; C2-N3-C4-N5 175°; O1-C2-C9-N10 167°; C13-C14-O15-C16 76°; C14-O15-C16-C17 177° | 0.000 |
| 2 | O1-C2-N3-C4 6°; C2-N3-C4-N5 -43°; O1-C2-C9-N10 171°; C13-C14-O15-C16 83°; C14-O15-C16-C17 -170° | 0.047 |
| 3 | O1-C2-N3-C4 179°; C2-N3-C4-N5 -177°; O1-C2-C9-N10 -21°; C13-C14-O15-C16 169°; C14-O15-C16-C17 -179° | 0.096 |
| 4 | O1-C2-N3-C4 -1°; C2-N3-C4-N5 -178°; O1-C2-C9-N10 -157°; C13-C14-O15-C16 171°; C14-O15-C16-C17 -110° | 0.138 |
| 5 | O1-C2-N3-C4 -5°; C2-N3-C4-N5 -176°; O1-C2-C9-N10 -13°; C13-C14-O15-C16 165°; C14-O15-C16-C17 170° | 0.185 |